Conformers, computed (isolated molecules, atoms numbered as in the SMILES, hydrogens last, machine-learned potential, ±0.004 eV):

C[C@@H]1CSCCCC[C@H]1/C=C/c1cccc2nnsc12

{"conformer": "1", "shape": "C8-C9-C10-C11 -120°; C10-C11-C12-C13 -176°", "energy_above_the_lowest_ev": 0.000}
{"conformer": "2", "shape": "C8-C9-C10-C11 -115°; C10-C11-C12-C13 30°", "energy_above_the_lowest_ev": 0.019}
{"conformer": "3", "shape": "C8-C9-C10-C11 -115°; C10-C11-C12-C13 29°", "energy_above_the_lowest_ev": 0.062}
{"conformer": "4", "shape": "C8-C9-C10-C11 -124°; C10-C11-C12-C13 -26°", "energy_above_the_lowest_ev": 0.075}
{"conformer": "5", "shape": "C8-C9-C10-C11 4°; C10-C11-C12-C13 -28°", "energy_above_the_lowest_ev": 0.112}

C[C@@H]1CSCCCC[C@H]1/C=C\c1cccc2nnsc12

{"conformer": "1", "shape": "C8-C9-C10-C11 -124°; C10-C11-C12-C13 58°", "energy_above_the_lowest_ev": 0.000}
{"conformer": "2", "shape": "C8-C9-C10-C11 -123°; C10-C11-C12-C13 -118°", "energy_above_the_lowest_ev": 0.085}
{"conformer": "3", "shape": "C8-C9-C10-C11 -112°; C10-C11-C12-C13 53°", "energy_above_the_lowest_ev": 0.126}
{"conformer": "4", "shape": "C8-C9-C10-C11 -107°; C10-C11-C12-C13 -91°", "energy_above_the_lowest_ev": 0.129}
{"conformer": "5", "shape": "C8-C9-C10-C11 -100°; C10-C11-C12-C13 -65°", "energy_above_the_lowest_ev": 0.150}